## Isomers of C6H13N3, calculated (isolated molecules, 298.15 K, from a machine-learned potential, ±0.19 kcal/mol)

isomer,enthalpy above the lowest of these (kcal/mol)
C=CN1CC[C@@H](N)[C@H]1N,0.6
C=CN1CC[C@@H](N)[C@@H]1N,0.0